# Bonds broken and formed, calculated (gas phase, 298.15 K, bond dissociation enthalpies in kJ/mol, ±3 kJ/mol)

CC(=O)NCC=Cc1cccc(C(C)C)c1 + [H][H] -> C + CC(C)c1cccc(C=CCNC=O)c1
Broken: C-C in CC(=O)NCC=Cc1cccc(C(C)C)c1 368.3, H-H in [H][H] 435.4
Formed: C-H in C 438.0, C-H in CC(C)c1cccc(C=CCNC=O)c1 392.9
ΔH = 803.7 - 830.9 = -27.2 kJ/mol

CC(=O)NCC=Cc1cccc(C2CC2)c1 + C -> CC=CCNC(C)=O + c1ccc(C2CC2)cc1
Broken: C-C in CC(=O)NCC=Cc1cccc(C2CC2)c1 487.8, C-H in C 438.0
Formed: C-C in CC=CCNC(C)=O 425.4, C-H in c1ccc(C2CC2)cc1 470.3
ΔH = 925.8 - 895.7 = 30.1 kJ/mol

CC(=O)NCC=Cc1cccc(Cl)c1 + S -> CC(=O)NCS + C=Cc1cccc(Cl)c1
Broken: C-C in CC(=O)NCC=Cc1cccc(Cl)c1 395.4, S-H in S 380.5
Formed: C-S in CC(=O)NCS 289.1, C-H in C=Cc1cccc(Cl)c1 464.6
ΔH = 775.9 - 753.7 = 22.2 kJ/mol

CC(=O)NCC=Cc1cccc(O)c1 + CCl -> Cc1cccc(O)c1 + CC(=O)NCC=CCl
Broken: C-C in CC(=O)NCC=Cc1cccc(O)c1 490.0, C-Cl in CCl 349.7
Formed: C-C in Cc1cccc(O)c1 431.8, C-Cl in CC(=O)NCC=CCl 398.6
ΔH = 839.7 - 830.4 = 9.3 kJ/mol